## Enthalpies of homolysis, computed (isolated molecules, 298.15 K, from a machine-learned potential, ±0.5 kcal/mol)

### OCCC1CCC(S)C1

{"bond": "O-H", "radicals_formed": "[O]CCC1CCC(S)C1 + hydrogen atom, [H]", "enthalpy_of_homolysis_kcal_per_mol": 104.9}
{"bond": "C-H", "radicals_formed": "OC[CH]C1CCC(S)C1 + hydrogen atom, [H]", "enthalpy_of_homolysis_kcal_per_mol": 99.2}
{"bond": "C-H", "radicals_formed": "OCCC1[CH]C(S)CC1 + hydrogen atom, [H]", "enthalpy_of_homolysis_kcal_per_mol": 97.0}
{"bond": "C-H", "radicals_formed": "OCCC1[CH]CC(S)C1 + hydrogen atom, [H]", "enthalpy_of_homolysis_kcal_per_mol": 96.7}
{"bond": "C-H", "radicals_formed": "OCCC1C[CH]C(S)C1 + hydrogen atom, [H]", "enthalpy_of_homolysis_kcal_per_mol": 96.0}
{"bond": "C-H", "radicals_formed": "O[CH]CC1CCC(S)C1 + hydrogen atom, [H]", "enthalpy_of_homolysis_kcal_per_mol": 94.9}
{"bond": "C-O", "radicals_formed": "hydroxyl radical, [OH] + [CH2]CC1CCC(S)C1", "enthalpy_of_homolysis_kcal_per_mol": 94.2}
{"bond": "C-H", "radicals_formed": "OCC[C]1CCC(S)C1 + hydrogen atom, [H]", "enthalpy_of_homolysis_kcal_per_mol": 92.6}
{"bond": "C-H", "radicals_formed": "OCCC1CC[C](S)C1 + hydrogen atom, [H]", "enthalpy_of_homolysis_kcal_per_mol": 90.7}
{"bond": "S-H", "radicals_formed": "OCCC1CCC([S])C1 + hydrogen atom, [H]", "enthalpy_of_homolysis_kcal_per_mol": 87.3}
{"bond": "C-C", "radicals_formed": "[CH2]O + [CH2]C1CCC(S)C1", "enthalpy_of_homolysis_kcal_per_mol": 86.4}
{"bond": "C-C", "radicals_formed": "[CH2]CO + SC1C[CH]CC1", "enthalpy_of_homolysis_kcal_per_mol": 86.1}
{"bond": "C-S", "radicals_formed": "OCCC1C[CH]CC1 + sulfanyl radical, [SH]", "enthalpy_of_homolysis_kcal_per_mol": 71.7}

### (2-hydroxyethyl)cyclopentane, OCCC1CCCC1

{"bond": "O-H", "radicals_formed": "[O]CCC1CCCC1 + hydrogen atom, [H]", "enthalpy_of_homolysis_kcal_per_mol": 104.7}
{"bond": "C-H", "radicals_formed": "OC[CH]C1CCCC1 + hydrogen atom, [H]", "enthalpy_of_homolysis_kcal_per_mol": 99.0}
{"bond": "C-H", "radicals_formed": "OCCC1[CH]CCC1 + hydrogen atom, [H]", "enthalpy_of_homolysis_kcal_per_mol": 96.8}
{"bond": "C-H", "radicals_formed": "OCCC1C[CH]CC1 + hydrogen atom, [H]", "enthalpy_of_homolysis_kcal_per_mol": 96.1}
{"bond": "C-H", "radicals_formed": "O[CH]CC1CCCC1 + hydrogen atom, [H]", "enthalpy_of_homolysis_kcal_per_mol": 94.9}
{"bond": "C-H", "radicals_formed": "OCC[C]1CCCC1 + hydrogen atom, [H]", "enthalpy_of_homolysis_kcal_per_mol": 94.1}
{"bond": "C-O", "radicals_formed": "hydroxyl radical, [OH] + [CH2]CC1CCCC1", "enthalpy_of_homolysis_kcal_per_mol": 93.9}
{"bond": "C-C", "radicals_formed": "[CH2]O + [CH2]C1CCCC1", "enthalpy_of_homolysis_kcal_per_mol": 86.1}
{"bond": "C-C", "radicals_formed": "[CH2]CO + [CH]1CCCC1", "enthalpy_of_homolysis_kcal_per_mol": 85.8}

### silylcyclopentane, [SiH3]C1CCCC1

{"bond": "C-H", "radicals_formed": "[SiH3]C1C[CH]CC1 + hydrogen atom, [H]", "enthalpy_of_homolysis_kcal_per_mol": 96.3}
{"bond": "C-H", "radicals_formed": "[SiH3]C1[CH]CCC1 + hydrogen atom, [H]", "enthalpy_of_homolysis_kcal_per_mol": 94.8}
{"bond": "Si-H", "radicals_formed": "[SiH2]C1CCCC1 + hydrogen atom, [H]", "enthalpy_of_homolysis_kcal_per_mol": 92.4}
{"bond": "C-H", "radicals_formed": "[SiH3][C]1CCCC1 + hydrogen atom, [H]", "enthalpy_of_homolysis_kcal_per_mol": 91.8}
{"bond": "C-Si", "radicals_formed": "[SiH3] + [CH]1CCCC1", "enthalpy_of_homolysis_kcal_per_mol": 80.8}

### C#CC1CCC(N)CC1

{"bond": "C-H", "radicals_formed": "[C]#CC1CCC(N)CC1 + hydrogen atom, [H]", "enthalpy_of_homolysis_kcal_per_mol": 133.1}
{"bond": "C-C", "radicals_formed": "[C]#C + NC1CC[CH]CC1", "enthalpy_of_homolysis_kcal_per_mol": 124.7}
{"bond": "N-H", "radicals_formed": "C#CC1CCC([NH])CC1 + hydrogen atom, [H]", "enthalpy_of_homolysis_kcal_per_mol": 101.0}
{"bond": "C-H", "radicals_formed": "C#CC1C[CH]C(N)CC1 + hydrogen atom, [H]", "enthalpy_of_homolysis_kcal_per_mol": 100.0}
{"bond": "C-H", "radicals_formed": "C#CC1[CH]CC(N)CC1 + hydrogen atom, [H]", "enthalpy_of_homolysis_kcal_per_mol": 100.0}
{"bond": "C-H", "radicals_formed": "C#CC1CC[C](N)CC1 + hydrogen atom, [H]", "enthalpy_of_homolysis_kcal_per_mol": 91.2}
{"bond": "C-H", "radicals_formed": "C#C[C]1CCC(N)CC1 + hydrogen atom, [H]", "enthalpy_of_homolysis_kcal_per_mol": 87.5}
{"bond": "C-N", "radicals_formed": "C#CC1CC[CH]CC1 + amino radical, [NH2]", "enthalpy_of_homolysis_kcal_per_mol": 86.9}

### ethynylcyclohexane, C#CC1CCCCC1

{"bond": "C-H", "radicals_formed": "[C]#CC1CCCCC1 + hydrogen atom, [H]", "enthalpy_of_homolysis_kcal_per_mol": 133.0}
{"bond": "C-C", "radicals_formed": "[C]#C + [CH]1CCCCC1", "enthalpy_of_homolysis_kcal_per_mol": 124.6}
{"bond": "C-H", "radicals_formed": "C#CC1[CH]CCCC1 + hydrogen atom, [H]", "enthalpy_of_homolysis_kcal_per_mol": 100.0}
{"bond": "C-H", "radicals_formed": "C#CC1CC[CH]CC1 + hydrogen atom, [H]", "enthalpy_of_homolysis_kcal_per_mol": 99.2}
{"bond": "C-H", "radicals_formed": "C#CC1C[CH]CCC1 + hydrogen atom, [H]", "enthalpy_of_homolysis_kcal_per_mol": 99.0}
{"bond": "C-H", "radicals_formed": "C#C[C]1CCCCC1 + hydrogen atom, [H]", "enthalpy_of_homolysis_kcal_per_mol": 87.3}

### isopropenylcyclohexane, C=C(C)C1CCCCC1

{"bond": "C-H", "radicals_formed": "[CH]=C(C)C1CCCCC1 + hydrogen atom, [H]", "enthalpy_of_homolysis_kcal_per_mol": 111.6}
{"bond": "C-H", "radicals_formed": "C=C(C)C1CC[CH]CC1 + hydrogen atom, [H]", "enthalpy_of_homolysis_kcal_per_mol": 99.0}
{"bond": "C-H", "radicals_formed": "C=C(C)C1[CH]CCCC1 + hydrogen atom, [H]", "enthalpy_of_homolysis_kcal_per_mol": 99.0}
{"bond": "C-H", "radicals_formed": "C=C(C)C1C[CH]CCC1 + hydrogen atom, [H]", "enthalpy_of_homolysis_kcal_per_mol": 98.9}
{"bond": "C-C", "radicals_formed": "C=[C]C1CCCCC1 + methyl radical, [CH3]", "enthalpy_of_homolysis_kcal_per_mol": 98.3}
{"bond": "C-C", "radicals_formed": "C=[C]C + [CH]1CCCCC1", "enthalpy_of_homolysis_kcal_per_mol": 96.9}
{"bond": "C-H", "radicals_formed": "[CH2]C(=C)C1CCCCC1 + hydrogen atom, [H]", "enthalpy_of_homolysis_kcal_per_mol": 88.1}
{"bond": "C-H", "radicals_formed": "C=C(C)[C]1CCCCC1 + hydrogen atom, [H]", "enthalpy_of_homolysis_kcal_per_mol": 85.9}

### allylcyclohexane, C=CCC1CCCCC1

{"bond": "C-H", "radicals_formed": "[CH]=CCC1CCCCC1 + hydrogen atom, [H]", "enthalpy_of_homolysis_kcal_per_mol": 109.5}
{"bond": "C-H", "radicals_formed": "C=[C]CC1CCCCC1 + hydrogen atom, [H]", "enthalpy_of_homolysis_kcal_per_mol": 105.9}
{"bond": "C-C", "radicals_formed": "vinyl radical, [CH]=C + [CH2]C1CCCCC1", "enthalpy_of_homolysis_kcal_per_mol": 98.9}
{"bond": "C-H", "radicals_formed": "C=CCC1[CH]CCCC1 + hydrogen atom, [H]", "enthalpy_of_homolysis_kcal_per_mol": 97.6}
{"bond": "C-H", "radicals_formed": "C=CCC1CC[CH]CC1 + hydrogen atom, [H]", "enthalpy_of_homolysis_kcal_per_mol": 97.4}
{"bond": "C-H", "radicals_formed": "C=CCC1C[CH]CCC1 + hydrogen atom, [H]", "enthalpy_of_homolysis_kcal_per_mol": 97.2}
{"bond": "C-H", "radicals_formed": "C=CC[C]1CCCCC1 + hydrogen atom, [H]", "enthalpy_of_homolysis_kcal_per_mol": 96.1}
{"bond": "C-H", "radicals_formed": "C=C[CH]C1CCCCC1 + hydrogen atom, [H]", "enthalpy_of_homolysis_kcal_per_mol": 83.9}
{"bond": "C-C", "radicals_formed": "allyl radical, [CH2]C=C + [CH]1CCCCC1", "enthalpy_of_homolysis_kcal_per_mol": 72.8}